**Computed heats of reaction (gas phase, 298.15 K, ±0.03 eV)**

reaction	type	ΔH (eV)
Cn1nnnc1CCl + water (O) ⇌ Cn1nnnc1CO + hydrogen chloride (Cl)	exchange of chlorine for hydroxyl	0.174
Cn1nnnc1CCl + chlorine (ClCl) ⇌ Cn1nnnc1C(Cl)Cl + hydrogen chloride (Cl)	chlorination of a saturated carbon	-1.053
Cn1nnnc1CCl + chlorine (ClCl) ⇌ ClCc1nnnn1CCl + hydrogen chloride (Cl)	chlorination of a saturated carbon	-1.115
CC(=O)NCC(O)CC(N)=O + chlorine (ClCl) ⇌ CC(=O)NCC(O)C(Cl)C(N)=O + hydrogen chloride (Cl)	chlorination of a saturated carbon	-1.051
CC(=O)NCC(O)CC(N)=O ⇌ CC(=O)NC=CCC(N)=O + water (O)	loss of water	0.493
CC(=O)NCC(O)CC(N)=O + chlorine (ClCl) ⇌ NC(=O)CC(O)CNC(=O)CCl + hydrogen chloride (Cl)	chlorination of a saturated carbon	-1.099
CC(=O)NCC(O)CC(N)=O + water (O) ⇌ acetic acid (CC(=O)O) + NCC(O)CC(N)=O	hydrolysis of the C(=O)-N bond	0.363